Computed geometry of CP(C)[C@@H]1C(=O)NC(=O)[C@@H]1c1ccccc1, C12H14NO2P (isolated molecules, Å, at the energy minimum)

Rotational constants (GHz): 0.746, 0.408, 0.307

30
CP(C)[C@@H]1C(=O)NC(=O)[C@@H]1c1ccccc1
C 2.181 0.025 0.271
P 1.147 1.095 -0.806
C 2.320 1.241 -2.210
C -0.011 -0.196 -1.530
C -0.684 0.418 -2.741
O -0.222 0.601 -3.840
N -1.962 0.785 -2.355
C -2.327 0.347 -1.095
O -3.361 0.611 -0.540
C -1.205 -0.566 -0.612
C -0.983 -0.562 0.873
C -0.630 -1.749 1.513
C -0.342 -1.765 2.872
C -0.411 -0.588 3.609
C -0.781 0.597 2.982
C -1.071 0.611 1.622
H 2.489 -0.886 -0.245
H 3.073 0.595 0.533
H 1.659 -0.235 1.188
H 2.669 0.267 -2.554
H 1.862 1.765 -3.044
H 3.176 1.820 -1.861
H 0.576 -1.062 -1.837
H -2.581 1.311 -2.952
H -1.533 -1.571 -0.900
H -0.576 -2.667 0.940
H -0.068 -2.693 3.354
H -0.189 -0.595 4.667
H -0.850 1.512 3.552
H -1.364 1.535 1.146